Reaction enthalpies from bond strengths, computed (isolated molecules, 298.15 K, bond dissociation enthalpies in kJ/mol, from a machine-learned potential, ±3 kJ/mol):

C=CC(OC=COC(F)(F)F)[N+](=O)[O-] + C → C=CC(C)OC=COC(F)(F)F + O=[NH+][O-]; broken C-N in C=CC(OC=COC(F)(F)F)[N+](=O)[O-] 183.6, C-H in C 438.0; formed C-C in C=CC(C)OC=COC(F)(F)F 317.1, N-H in O=[NH+][O-] 294.5; ΔH 621.6 - 611.6 = 10.0 kJ/mol